# Electron affinities of radicals, calculated (gas phase, 298.15 K, machine-learned potential, ±0.02 eV)

radical	anion	electron affinity (eV)
COc1ccc([NH])cc1	COc1ccc([NH-])cc1	1.353
COc1ccc([O])cc1	COc1ccc([O-])cc1	1.954